## Computed tautomeric equilibria (isolated molecules, 298.15 K, machine-learned potential, ±0.4 kcal/mol)

| tautomer A | tautomer B | ΔH (A to B) (kcal/mol) | ΔG (A to B) (kcal/mol) |
| --- | --- | --- | --- |
| CC(C)(C)CC(=N)O | CC(C)(C)C=C(N)O | 14.1 | 13.8 |
| CC(C)(C)CC(=N)O | CC(C)(C)CC(N)=O | -11.2 | -11.9 |